Geometry, computed (isolated molecules, Å, at the energy minimum):

**C[S@@](=O)[C@@H](O)/C=C\C(=O)Br, C5H7BrO3S**

17
C[S@@](=O)[C@@H](O)/C=C\C(=O)Br
Br -3.651 2.625 -0.283
O 1.836 -0.069 -1.163
H 0.919 -2.397 1.942
C -1.706 0.612 -0.828
C -0.507 0.035 -1.000
C 0.789 0.465 -0.422
H 1.168 -2.223 0.182
H -0.464 -1.964 0.904
O -1.097 2.339 0.706
C 0.611 -1.866 1.045
C -1.885 1.830 -0.024
O 2.518 -0.109 1.418
H -2.584 0.216 -1.313
H 2.607 -0.056 -0.566
S 1.029 -0.143 1.333
H -0.442 -0.846 -1.626
H 0.859 1.548 -0.305

Rotational constants (GHz): 2.161, 0.309, 0.302

**C[S@@](=O)[C@@H](O)/C=C/C(=O)C(C)(C)C, C9H16O3S**

29
C[S@@](=O)[C@@H](O)/C=C/C(=O)C(C)(C)C
C -0.068 -0.027 0.586
H 2.139 2.321 0.336
C -0.368 -1.780 -1.279
O 0.417 4.129 2.867
S 1.311 3.001 2.468
H 0.042 1.329 3.528
O 1.601 -1.614 0.087
H -2.267 -1.379 -0.264
H -1.116 0.164 -1.959
H -1.570 -2.962 0.095
H 0.524 -3.749 -1.142
H 2.020 4.094 0.529
H -1.002 0.420 0.280
C -0.596 -0.709 -2.352
H -2.324 -2.661 -1.472
H 0.542 3.134 0.221
H 1.305 -2.692 -2.309
C 0.569 0.442 1.662
H -1.149 3.017 2.353
H -0.274 -3.402 -2.684
C -1.712 -2.216 -0.687
C 1.521 3.142 0.693
C 0.342 -2.979 -1.890
H 1.493 -0.032 1.977
H 0.351 -0.382 -2.782
C 0.089 1.589 2.464
O -1.110 2.109 2.001
C 0.495 -1.181 -0.173
H -1.206 -1.127 -3.154

Rotational constants (GHz): 1.612, 0.296, 0.287

**C[S@@](=O)[C@@H](O)/C=C\C(=O)C1CCC1, C9H14O3S**

27
C[S@@](=O)[C@@H](O)/C=C\C(=O)C1CCC1
H -3.831 -2.596 -1.335
H 2.603 -0.068 2.120
H -1.472 -1.313 -2.065
C -3.535 -1.975 -0.491
H -4.257 -2.097 0.312
O 3.084 2.205 -0.657
C -0.657 -0.034 -0.568
S 1.711 2.085 1.572
H -1.587 -3.139 -0.391
H 3.165 1.236 3.199
C 2.975 0.954 2.167
H -3.301 0.182 -0.130
C -1.723 -0.967 -1.061
H 2.805 -0.231 -0.620
H 0.855 -1.600 -0.861
H -1.841 -1.945 0.900
C 1.826 0.220 -0.512
H 3.185 3.037 -0.160
C -3.193 -0.537 -0.939
H -3.678 -0.149 -1.831
H 3.872 1.084 1.566
O 2.354 3.434 1.599
C 0.732 -0.547 -0.639
C -2.044 -2.185 -0.143
O -0.914 1.067 -0.114
C 1.861 1.679 -0.245
H 1.004 2.203 -0.670

Rotational constants (GHz): 1.675, 0.311, 0.304